Tautomeric equilibria, computed (gas phase, 298.15 K, ±1.2 to 3 kJ/mol)

tautomer A: tautomer B | ΔH (A to B) (kJ/mol) | ΔG (A to B) (kJ/mol)
N=C(O)C(NOc1ccccc1)=C(O)O: NC(=O)C(NOc1ccccc1)C(=O)O | -140 | -140
NC(O)=C(NOc1ccccc1)C(=O)O: NC(=O)C(NOc1ccccc1)C(=O)O | -25 | -24
N=C(O)C(NOc1ccccc1)C(=O)O: NC(=O)C(NOc1ccccc1)C(=O)O | -61 | -61
NC(=O)C(NOc1ccccc1)=C(O)O: NC(=O)C(NOc1ccccc1)C(=O)O | -37 | -37
NC(O)=NC(Oc1ccccc1)C(=O)O: NC(=O)NC(Oc1ccccc1)C(=O)O | -53 | -59
NC(O)=NC(Oc1ccccc1)=C(O)O: NC(=O)NC(Oc1ccccc1)C(=O)O | -138 | -141
N=C(O)NC(Oc1ccccc1)C(=O)O: NC(=O)NC(Oc1ccccc1)C(=O)O | -70 | -71
NC(=O)NC(Oc1ccccc1)=C(O)O: NC(=O)NC(Oc1ccccc1)C(=O)O | -83 | -87
N=C(Br)C(O)O: NC(Br)C(=O)O | -89 | -88
NC(Br)=C(O)O: NC(Br)C(=O)O | -101 | -101
N=C(C(O)O)C(F)F: NC(C(=O)O)C(F)F | -99 | -97
NC(=C(O)O)C(F)F: NC(C(=O)O)C(F)F | -76 | -74
NC(=C(F)F)C(O)O: NC(C(=O)O)C(F)F | -130 | -128
NC(=C(O)O)C1CO1: NC(C(=O)O)C1CO1 | -79 | -77
NC(=C1CO1)C(O)O: NC(C(=O)O)C1CO1 | -133 | -129
N=C(C(O)O)C1CO1: NC(C(=O)O)C1CO1 | -79 | -77
N=C(C(O)O)[N+](=O)[O-]: NC(C(=O)O)[N+](=O)[O-] | -95 | -96
NC(=C(O)O)[N+](=O)[O-]: NC(C(=O)O)[N+](=O)[O-] | -34 | -40
NC(C(=O)O)=[N+]([O-])O: NC(C(=O)O)[N+](=O)[O-] | -21 | -26